Bond dissociation enthalpy by substituent (calculated, gas phase, 298.15 K, machine-learned potential, ±2 kJ/mol):

substituent                molecule                   product                             bond dissociation enthalpy (kJ/mol)
carboxymethyl              CCC(N)CCC(=O)O             CCC([NH])CCC(=O)O + [H]             417
allyl                      C=CCCC(N)CC                C=CCCC([NH])CC + [H]                419
H                          CCC(C)N                    CCC(C)[NH] + [H]                    420
dimethylamino              CCC(N)CN(C)C               CCC([NH])CN(C)C + [H]               420
methylsulfonyl             CCC(N)CS(C)(=O)=O          CCC([NH])CS(C)(=O)=O + [H]          422
mercapto                   CCC(N)CS                   CCC([NH])CS + [H]                   422
4-(trifluoromethyl)phenyl  CCC(N)Cc1ccc(C(F)(F)F)cc1  CCC([NH])Cc1ccc(C(F)(F)F)cc1 + [H]  422
trifluoromethyl            CCC(N)CC(F)(F)F            CCC([NH])CC(F)(F)F + [H]            427

substituent  molecule              product                     bond dissociation enthalpy (kJ/mol)
methylthio   COCNC(=O)OCSC         COC[NH] + CSCO[C]=O         421
tert-butyl   COCNC(=O)OCC(C)(C)C   COC[NH] + CC(C)(C)CO[C]=O   421
aminomethyl  COCNC(=O)OCCN         COC[NH] + NCCO[C]=O         428
methyl       CCOC(=O)NCOC          CCO[C]=O + COC[NH]          429
isopropyl    COCNC(=O)OCC(C)C      COC[NH] + CC(C)CO[C]=O      429
H            COCNC(=O)OC           COC[NH] + CO[C]=O           430
vinyl        C=CCOC(=O)NCOC        C=CCO[C]=O + COC[NH]        430
benzyl       COCNC(=O)OCCc1ccccc1  COC[NH] + O=[C]OCCc1ccccc1  431

substituent      molecule                   product                            bond dissociation enthalpy (kJ/mol)
aminomethyl      NCCNC(=O)C(N)C(N)=O        NCCNC(=O)[CH]C(N)=O + [NH2]        347
acetamido        CC(=O)NCNC(=O)C(N)C(N)=O   CC(=O)NCNC(=O)[CH]C(N)=O + [NH2]   349
hydroxy          NC(=O)C(N)C(=O)NCO         NC(=O)[CH]C(=O)NCO + [NH2]         351
H                CNC(=O)C(N)C(N)=O          CNC(=O)[CH]C(N)=O + [NH2]          352
ethyl            CCCNC(=O)C(N)C(N)=O        CCCNC(=O)[CH]C(N)=O + [NH2]        353
trifluoromethyl  NC(=O)C(N)C(=O)NCC(F)(F)F  NC(=O)[CH]C(=O)NCC(F)(F)F + [NH2]  353
vinyl            C=CCNC(=O)C(N)C(N)=O       C=CCNC(=O)[CH]C(N)=O + [NH2]       353
dimethylamino    CN(C)CNC(=O)C(N)C(N)=O     CN(C)CNC(=O)[CH]C(N)=O + [NH2]     354